**Calculated effects of one substituent (gas phase, 298.15 K, ±2 kJ/mol)**

Bond dissociation enthalpy:

substituent	molecule	product	bond dissociation enthalpy (kJ/mol)
aminomethyl	COC(=O)c1cccc(OCCN)c1	COC(=O)c1cccc(O[CH]CN)c1 + [H]	405.0
acetoxy	COC(=O)c1cccc(OCOC(C)=O)c1	COC(=O)c1cccc(O[CH]OC(C)=O)c1 + [H]	417.0
methoxy	COCOc1cccc(C(=O)OC)c1	CO[CH]Oc1cccc(C(=O)OC)c1 + [H]	408.6
hydroxy	COC(=O)c1cccc(OCO)c1	COC(=O)c1cccc(O[CH]O)c1 + [H]	409.2
methoxycarbonyl	COC(=O)COc1cccc(C(=O)OC)c1	COC(=O)[CH]Oc1cccc(C(=O)OC)c1 + [H]	377.4
fluoro	COC(=O)c1cccc(OCF)c1	COC(=O)c1cccc(O[CH]F)c1 + [H]	419.1
carboxy	COC(=O)c1cccc(OCC(=O)O)c1	COC(=O)c1cccc(O[CH]C(=O)O)c1 + [H]	375.1
mercapto	COC(=O)c1cccc(OCS)c1	COC(=O)c1cccc(O[CH]S)c1 + [H]	395.1

Deprotonation enthalpy:

substituent	molecule	product	deprotonation enthalpy (kJ/mol)
nitro	Cc1ccc([N+](=O)[O-])[nH]1	Cc1ccc([N+](=O)[O-])[n-]1	1412.1
acetoxy	CC(=O)Oc1ccc(C)[nH]1	CC(=O)Oc1ccc(C)[n-]1	1448.4
hydroxy	Cc1ccc(O)[nH]1	Cc1ccc(O)[n-]1	1475.9
mercapto	Cc1ccc(S)[nH]1	Cc1ccc(S)[n-]1	1471.6
hydroxymethyl	Cc1ccc(CO)[nH]1	Cc1ccc(CO)[n-]1	1471.3
H	Cc1ccc[nH]1	Cc1ccc[n-]1	1504.0
fluoro	Cc1ccc(F)[nH]1	Cc1ccc(F)[n-]1	1459.1
phenyl	Cc1ccc(-c2ccccc2)[nH]1	Cc1ccc(-c2ccccc2)[n-]1	1461.2

Loss of hydrogen from the alcohol:

substituent	molecule	product	reaction enthalpy (kJ/mol)
H	OCCCCl	O=CCCCl + [H][H]	75.6
4-cyanophenyl	N#Cc1ccc(C(O)CCCl)cc1	N#Cc1ccc(C(=O)CCCl)cc1 + [H][H]	62.6
acetyl	CC(=O)C(O)CCCl	CC(=O)C(=O)CCCl + [H][H]	86.3
carboxymethyl	O=C(O)CC(O)CCCl	O=C(O)CC(=O)CCCl + [H][H]	79.2
fluoro	OC(F)CCCl	O=C(F)CCCl + [H][H]	39.8
dimethylphosphino	CP(C)C(O)CCCl	CP(C)C(=O)CCCl + [H][H]	62.1